Computed enthalpies of isomers of C12H11N3O3S (isolated molecules, 298.15 K, ±1.2 kJ/mol):

isomer: ΔH relative to the lowest isomer listed (kJ/mol)
- Cc1scc2c1CC[C@@H]2/N=C\c1conc1[N+](=O)[O-]: 17
- Cc1scc2c1CC[C@@H]2/N=C/c1conc1[N+](=O)[O-]: 0